Calculated conformers (isolated molecules, atoms numbered as in the SMILES, hydrogens last, ±0.4 kJ/mol):

**NCc1cccc(C(=O)CC(=O)c2cc(NN)sn2)n1**

conformer	shape	energy above the lowest (kJ/mol)
1	H21-N1-C2-C3 54°; N1-C2-C3-C4 127°; C6-C7-C8-O9 0°; C7-C8-C10-C11 -55°; C8-C10-C11-O12 -47°	0.00
2	H21-N1-C2-C3 -73°; N1-C2-C3-C4 -26°; C6-C7-C8-O9 -2°; C7-C8-C10-C11 -55°; C8-C10-C11-O12 -50°	1.36
3	H21-N1-C2-C3 -54°; N1-C2-C3-C4 -126°; C6-C7-C8-O9 -3°; C7-C8-C10-C11 -159°; C8-C10-C11-O12 -114°	8.20
4	H21-N1-C2-C3 -54°; N1-C2-C3-C4 -123°; C6-C7-C8-O9 -1°; C7-C8-C10-C11 -153°; C8-C10-C11-O12 -117°	8.22
5	H21-N1-C2-C3 63°; N1-C2-C3-C4 -131°; C6-C7-C8-O9 0°; C7-C8-C10-C11 165°; C8-C10-C11-O12 111°	8.69

**C/C(=C\c1ccncc1)C1CCC1**

conformer	shape	energy above the lowest (kJ/mol)
1	C2-C3-C4-C5 -140°; C1-C2-C10-C11 -169°	0.00
2	C2-C3-C4-C5 -144°; C1-C2-C10-C11 -44°	2.67
3	C2-C3-C4-C5 -90°; C1-C2-C10-C11 -50°	13.32
4	C2-C3-C4-C5 -90°; C1-C2-C10-C11 -127°	15.40

**CCC=C=Cc1ccc(F)cc1**

conformer	shape	energy above the lowest (kJ/mol)
1	C1-C2-C3-C4 1°; C4-C5-C6-C7 -1°	0.00
2	C1-C2-C3-C4 118°; C4-C5-C6-C7 -1°	1.78
3	C1-C2-C3-C4 -115°; C4-C5-C6-C7 -178°	2.07